# Isomers of C5H8O6S (calculated, isolated molecules, 298.15 K, ±2 kJ/mol)

isomer	relative enthalpy (kJ/mol)
O=C(O)C/C=C\COS(=O)(=O)O	0
CS(=O)(=O)CC(=O)CC(=O)OO	264